Computed tautomers (isolated molecules, 298.15 K, ±0.3 kcal/mol)

tautomer A: tautomer B | ΔH (A to B) (kcal/mol) | ΔG (A to B) (kcal/mol) | B at equilibrium (%)
C=C(S)CCO: CC(=S)CCO | -2.1 | -1.7 | 95
CC(S)=CCO: CC(=S)CCO | -1.3 | -0.6 | 73
CC(S)C=O: CC(=S)CO | 10.6 | 10.2 | <1
C=C(S)CO: CC(=S)CO | -0.9 | -1.6 | 94
CC(S)=CO: CC(=S)CO | 6.3 | 5.6 | <1
C=C(S)C[Si](C)(C)C: CC(=S)C[Si](C)(C)C | -5.1 | -4.8 | >99
C=C(S)OC(F)(F)F: CC(=S)OC(F)(F)F | -10.0 | -9.9 | >99
C=C(S)S: CC(=S)S | -8.1 | -8.9 | >99
C=C(S)[Si](C)(C)C: CC(=S)[Si](C)(C)C | 0.6 | 1.2 | 12
C=C(S)c1ccco1: CC(=S)c1ccco1 | -5.0 | -5.0 | >99
CC(C)(C)C(S)=CCN: CC(C)(C)C(=S)CCN | -0.9 | -1.0 | 85